Proton affinities (calculated, gas phase, 298.15 K, machine-learned potential, ±1.9 kJ/mol)

**NC(=O)C(=C=O)CF**

ion formed	atom	proton affinity (kJ/mol)
NC(=[OH+])C(=C=O)CF	O	854.9
NC(=O)C(=C=[OH+])CF	O	636.4

**NCc1cocc1S**

ion formed	atom	proton affinity (kJ/mol)
[NH3+]Cc1cocc1S	N	926.6

**NC(CF)CCF**

ion formed	atom	proton affinity (kJ/mol)
[NH3+]C(CF)CCF	N	919.6

**COC(=O)CCBr**

ion formed	atom	proton affinity (kJ/mol)
COC(=[OH+])CCBr	O	834.9
C[OH+]C(=O)CCBr	O	728.1